# Electron affinities of radicals, computed (gas phase, 298.15 K, from a machine-learned potential, ±2 kJ/mol)

{"radical": "CCC1CCCC(c2ccccc2)[N]1", "anion": "CCC1CCCC(c2ccccc2)[N-]1", "electron_affinity_kj_per_mol": 124}
{"radical": "CN(C)c1cccc(C(=O)NC[NH])c1", "anion": "CN(C)c1cccc(C(=O)NC[NH-])c1", "electron_affinity_kj_per_mol": 137}
{"radical": "CN(C)c1cccc(C(=O)[N]CN)c1", "anion": "CN(C)c1cccc(C(=O)[N-]CN)c1", "electron_affinity_kj_per_mol": 286}